Conformers, calculated (isolated molecules, atoms numbered as in the SMILES, hydrogens last, ±0.1 kcal/mol):

**O=C(O)N1S[C@@H](OCc2onc(C[C@@H](O)[N+](=O)[O-])c2Cl)C[C@@H]1F**

conformer: shape, ΔE (kcal/mol)
1: O1-C2-O3-H24 1°; O1-C2-N4-S5 -166°; S5-C6-O7-C8 -64°; C6-O7-C8-C9 174°; O7-C8-C9-O10 128°; hydrogen bond O15-H···N11 2.12 Å, 0.00
2: O1-C2-O3-H24 9°; O1-C2-N4-S5 -168°; S5-C6-O7-C8 68°; C6-O7-C8-C9 -89°; O7-C8-C9-O10 -25°; hydrogen bond O3-H···O15 1.84 Å, 1.86
3: O1-C2-O3-H24 1°; O1-C2-N4-S5 -165°; S5-C6-O7-C8 -83°; C6-O7-C8-C9 63°; O7-C8-C9-O10 -98°, 2.23
4: O1-C2-O3-H24 0°; O1-C2-N4-S5 -5°; S5-C6-O7-C8 -85°; C6-O7-C8-C9 58°; O7-C8-C9-O10 -108°; hydrogen bond O15-H···O17 1.97 Å, 5.23

**O=C(O)N1S[C@@H](OCc2onc(C[C@@H](O)[N+](=O)[O-])c2Cl)C[C@H]1F**

1: O1-C2-O3-H24 0°; O1-C2-N4-S5 -1°; S5-C6-O7-C8 -63°; C6-O7-C8-C9 -71°; O7-C8-C9-O10 88°; hydrogen bond O15-H···N11 2.13 Å, 0.00
2: O1-C2-O3-H24 0°; O1-C2-N4-S5 173°; S5-C6-O7-C8 -64°; C6-O7-C8-C9 -65°; O7-C8-C9-O10 -79°, 1.00
3: O1-C2-O3-H24 0°; O1-C2-N4-S5 174°; S5-C6-O7-C8 -66°; C6-O7-C8-C9 -176°; O7-C8-C9-O10 -78°; hydrogen bond O15-H···N11 2.12 Å, 1.24
4: O1-C2-O3-H24 -1°; O1-C2-N4-S5 2°; S5-C6-O7-C8 -81°; C6-O7-C8-C9 65°; O7-C8-C9-O10 -93°, 1.79
5: O1-C2-O3-H24 -1°; O1-C2-N4-S5 -1°; S5-C6-O7-C8 -67°; C6-O7-C8-C9 -172°; O7-C8-C9-O10 -92°, 2.72

**O=C(O)N1S[C@@H](OCc2onc(C[C@H](O)[N+](=O)[O-])c2Cl)C[C@@H]1F**

1: O1-C2-O3-H24 0°; O1-C2-N4-S5 10°; S5-C6-O7-C8 -82°; C6-O7-C8-C9 63°; O7-C8-C9-O10 -94°; hydrogen bond O15-H···O1 1.86 Å, 0.00
2: O1-C2-O3-H24 -1°; O1-C2-N4-S5 -167°; S5-C6-O7-C8 -66°; C6-O7-C8-C9 -65°; O7-C8-C9-O10 -79°, 3.83
3: O1-C2-O3-H24 0°; O1-C2-N4-S5 179°; S5-C6-O7-C8 -85°; C6-O7-C8-C9 61°; O7-C8-C9-O10 -111°; hydrogen bond O15-H···N11 2.12 Å, 5.50
4: O1-C2-O3-H24 0°; O1-C2-N4-S5 11°; S5-C6-O7-C8 -67°; C6-O7-C8-C9 173°; O7-C8-C9-O10 94°; hydrogen bond O15-H···O17 2.02 Å, 5.57
5: O1-C2-O3-H24 0°; O1-C2-N4-S5 -5°; S5-C6-O7-C8 -85°; C6-O7-C8-C9 58°; O7-C8-C9-O10 -109°, 7.09